Deprotonation enthalpies, calculated (isolated molecules, 298.15 K, ±0.5 kcal/mol):

[N-]=[N+]=NC(=O)CC(O)Cc1ccccc1:

ion formed	atom	deprotonation enthalpy (kcal/mol)
[N-]=[N+]=NC(=O)[CH-]C(O)Cc1ccccc1	C	346.6
[N-]=[N+]=NC(=O)CC([O-])Cc1ccccc1	O	361.9

[N-]=[N+]=NCC(O)CC(N)=O:

ion formed	atom	deprotonation enthalpy (kcal/mol)
[N-]=[N+]=NCC(O)CC([NH-])=O	N	344.7
[N-]=[N+]=NCC([O-])CC(N)=O	O	347.3
[N-]=[N+]=NCC(O)[CH-]C(N)=O	C	357.7

[N-]=[N+]=NCC(O)CCO:

ion formed	atom	deprotonation enthalpy (kcal/mol)
[N-]=[N+]=NCC([O-])CCO	O	352.0
[N-]=[N+]=NCC(O)CC[O-]	O	353.2